Calculated positions (Å), relaxed molecules. Atoms in the order of the SMILES, hydrogens last

O=C(O)[C@@H]1CC[C@H](CF)CC1

Angles: O1–C2–O3 122°, O1–C2–C4 126°, O3–C2–C4 112°, C2–C4–C5 111°, C2–C4–C11 111°, C5–C4–C11 111°, C4–C5–C6 112°, C5–C6–C7 112°, C6–C7–C8 110°, C6–C7–C10 110°, C8–C7–C10 112°, C7–C8–F9 111°, C7–C10–C11 111°, C4–C11–C10 111°

Positions:
O1 -1.469 -1.187 -2.068
C2 -0.296 -1.342 -1.840
O3 0.622 -1.385 -2.830
C4 0.332 -1.535 -0.479
C5 -0.707 -1.415 0.632
C6 -1.180 0.023 0.832
C7 -0.010 0.981 1.050
C8 -0.532 2.388 1.200
F9 0.511 3.269 1.468
C10 0.990 0.872 -0.096
C11 1.492 -0.558 -0.253
H12 0.130 -1.278 -3.653
H13 0.737 -2.551 -0.494
H14 -0.249 -1.776 1.557
H15 -1.559 -2.058 0.416
H16 -1.863 0.065 1.682
H17 -1.743 0.336 -0.051
H18 0.500 0.711 1.982
H19 -1.242 2.463 2.024
H20 -1.014 2.724 0.280
H21 0.504 1.197 -1.023
H22 1.828 1.548 0.075
H23 2.010 -0.859 0.661
H24 2.207 -0.631 -1.070

CP(C)CO[SiH2]C(N)=O

Angles: C1–P2–C3 101°, C1–P2–C4 98°, C3–P2–C4 99°, P2–C4–O5 109°, C4–O5–Si6 123°, O5–Si6–C7 116°, Si6–C7–N8 124°, Si6–C7–O9 113°, N8–C7–O9 123°

Positions:
C1 -1.829 1.488 1.507
P2 -0.433 1.156 0.367
C3 0.897 2.129 1.166
C4 0.032 -0.522 0.986
O5 1.191 -0.970 0.301
Si6 1.153 -2.178 -0.813
C7 0.324 -1.755 -2.469
N8 -0.256 -0.565 -2.735
O9 0.369 -2.675 -3.281
H10 -2.684 0.871 1.236
H11 -1.560 1.293 2.546
H12 -2.126 2.533 1.413
H13 0.739 3.190 0.978
H14 0.927 1.955 2.243
H15 1.852 1.841 0.731
H16 0.253 -0.490 2.056
H17 -0.816 -1.203 0.840
H18 0.398 -3.326 -0.280
H19 2.549 -2.514 -1.107
H20 -0.677 -0.427 -3.640
H21 -0.303 0.168 -2.044

CC(C)c1ccc(-c2ccc(C(F)(F)F)cc2)o1

Angles: C1–C2–C3 111°, C1–C2–C4 111°, C3–C2–C4 111°, C2–C4–C5 134°, C2–C4–O18 116°, C5–C4–O18 110°, C4–C5–C6 107°, C5–C6–C7 107°, C6–C7–C8 134°, C6–C7–O18 110°, C8–C7–O18 117°, C7–C8–C9 121°, C7–C8–C17 120°, C9–C8–C17 119°, C8–C9–C10 120°, C9–C10–C11 120°, C10–C11–C12 119°, C10–C11–C16 120°, C12–C11–C16 120°, C11–C12–F13 112°, C11–C12–F14 112°, C11–C12–F15 112°, F13–C12–F14 107°, F13–C12–F15 107°, F14–C12–F15 106°, C11–C16–C17 120°, C8–C17–C16 121°, C4–O18–C7 108°

Positions:
C1 -2.908 1.178 2.268
C2 -3.272 0.233 1.121
C3 -4.668 0.527 0.591
C4 -2.266 0.318 0.027
C5 -2.322 0.689 -1.280
C6 -0.997 0.560 -1.797
C7 -0.222 0.118 -0.769
C8 1.190 -0.210 -0.648
C9 1.729 -0.598 0.583
C10 3.074 -0.913 0.693
C11 3.897 -0.844 -0.425
C12 5.336 -1.240 -0.305
F13 6.085 -0.736 -1.291
F14 5.489 -2.573 -0.345
F15 5.872 -0.831 0.852
C16 3.374 -0.459 -1.656
C17 2.029 -0.145 -1.764
O18 -0.989 -0.031 0.351
H19 -3.618 1.069 3.088
H20 -2.935 2.213 1.925
H21 -1.909 0.971 2.646
H22 -3.250 -0.792 1.504
H23 -5.400 0.429 1.391
H24 -4.726 1.547 0.208
H25 -4.943 -0.157 -0.210
H26 -3.200 1.011 -1.812
H27 -0.668 0.771 -2.800
H28 1.088 -0.648 1.450
H29 3.486 -1.208 1.647
H30 4.016 -0.405 -2.522
H31 1.628 0.152 -2.722

C=CO[C@H](/C=C/F)C(=O)O

Angles: C1–C2–O3 128°, C2–O3–C4 116°, O3–C4–C5 108°, O3–C4–C8 112°, C5–C4–C8 109°, C4–C5–C6 121°, C5–C6–F7 122°, C4–C8–O9 124°, C4–C8–O10 112°, O9–C8–O10 124°

Positions:
C1 1.282 -2.112 0.533
C2 1.590 -0.925 1.054
O3 1.041 0.284 0.756
C4 0.013 0.275 -0.211
C5 -0.322 1.696 -0.525
C6 -0.316 2.129 -1.775
F7 -0.643 3.387 -2.082
C8 -1.244 -0.435 0.288
O9 -1.940 -1.122 -0.410
O10 -1.510 -0.151 1.569
H11 0.521 -2.268 -0.215
H12 1.826 -2.974 0.885
H13 2.353 -0.806 1.809
H14 0.329 -0.255 -1.112
H15 -0.587 2.350 0.293
H16 -0.063 1.538 -2.643
H17 -2.331 -0.611 1.787

CC(=O)[C@H]1C(=O)N[C@H]1CF

Angles: C1–C2–O3 123°, C1–C2–C4 115°, O3–C2–C4 122°, C2–C4–C5 116°, C2–C4–C8 122°, C5–C4–C8 86°, C4–C5–O6 135°, C4–C5–N7 91°, O6–C5–N7 134°, C5–N7–C8 96°, C4–C8–N7 87°, C4–C8–C9 120°, N7–C8–C9 113°, C8–C9–F10 106°

Positions:
C1 0.044 -2.578 0.446
C2 0.440 -1.144 0.651
O3 0.840 -0.709 1.708
C4 0.295 -0.272 -0.571
C5 -1.161 -0.054 -1.070
O6 -2.070 -0.775 -1.380
N7 -1.000 1.295 -1.013
C8 0.368 1.275 -0.484
C9 0.499 1.942 0.860
F10 0.256 3.299 0.651
H11 0.063 -3.105 1.394
H12 -0.945 -2.622 -0.010
H13 0.741 -3.048 -0.250
H14 0.904 -0.682 -1.378
H15 -1.626 2.054 -1.223
H16 1.090 1.712 -1.175
H17 1.498 1.832 1.271
H18 -0.234 1.577 1.573

CN(C)C(=O)CC(=O)c1ccco1

Angles: C1–N2–C3 115°, C1–N2–C4 119°, C3–N2–C4 126°, N2–C4–O5 123°, N2–C4–C6 118°, O5–C4–C6 120°, C4–C6–C7 113°, C6–C7–O8 122°, C6–C7–C9 116°, O8–C7–C9 122°, C7–C9–C10 132°, C7–C9–O13 117°, C10–C9–O13 110°, C9–C10–C11 106°, C10–C11–C12 106°, C11–C12–O13 111°, C9–O13–C12 106°

Positions:
C1 -3.052 -0.412 0.195
N2 -1.792 -0.118 0.848
C3 -1.454 -0.989 1.954
C4 -1.026 0.895 0.376
O5 -1.354 1.579 -0.586
C6 0.294 1.171 1.087
C7 1.362 0.124 0.805
O8 1.778 -0.613 1.678
C9 1.857 0.061 -0.567
C10 1.518 0.750 -1.698
C11 2.346 0.235 -2.735
C12 3.119 -0.719 -2.153
O13 2.838 -0.843 -0.839
H14 -3.225 0.323 -0.582
H15 -3.861 -0.378 0.925
H16 -3.023 -1.410 -0.245
H17 -0.501 -0.728 2.396
H18 -2.233 -0.934 2.718
H19 -1.389 -2.022 1.607
H20 0.172 1.227 2.166
H21 0.625 2.137 0.714
H22 0.749 1.501 -1.767
H23 2.365 0.530 -3.769
H24 3.887 -1.370 -2.529